**Calculated enthalpies of isomers of C5H4N2O (isolated molecules, 298.15 K, from a machine-learned potential, ±0.4 kcal/mol)**

isomer	relative enthalpy (kcal/mol)
Cc1nc(C#N)co1	0.0
N#CCc1ccno1	27.4
c1nncc2c1CO2	56.1
2-diazomethylfuran ([N-]=[N+]=Cc1ccco1)	40.6
Cc1cc(C#N)no1	26.0